**Computed effects of one substituent (gas phase, 298.15 K, machine-learned potential, ±2 kJ/mol)**

Bond dissociation enthalpy

substituent,molecule,product,bond dissociation enthalpy (kJ/mol)
vinyl,C=CCC(C)CC(C)C,C=C[CH]C(C)CC(C)C + [H],355.2
phenyl,CC(C)CC(C)Cc1ccccc1,CC(C)CC(C)[CH]c1ccccc1 + [H],367.8
ethynyl,C#CCC(C)CC(C)C,C#C[CH]C(C)CC(C)C + [H],371.7
formyl,CC(C)CC(C)CC=O,CC(C)CC(C)[CH]C=O + [H],378.9
acetyl,CC(=O)CC(C)CC(C)C,CC(=O)[CH]C(C)CC(C)C + [H],384.5
dimethylamino,CC(C)CC(C)CN(C)C,CC(C)CC(C)[CH]N(C)C + [H],384.6
amino,CC(C)CC(C)CN,CC(C)CC(C)[CH]N + [H],386.5
methylthio,CSCC(C)CC(C)C,CS[CH]C(C)CC(C)C + [H],389.0
cyano,CC(C)CC(C)CC#N,CC(C)CC(C)[CH]C#N + [H],390.2
mercapto,CC(C)CC(C)CS,CC(C)CC(C)[CH]S + [H],392.1
carbamoyl,CC(C)CC(C)CC(N)=O,CC(C)CC(C)[CH]C(N)=O + [H],392.2
carboxy,CC(C)CC(C)CC(=O)O,CC(C)CC(C)[CH]C(=O)O + [H],393.7
methoxycarbonyl,COC(=O)CC(C)CC(C)C,COC(=O)[CH]C(C)CC(C)C + [H],394.1
acetamido,CC(=O)NCC(C)CC(C)C,CC(=O)N[CH]C(C)CC(C)C + [H],396.7
methoxy,COCC(C)CC(C)C,CO[CH]C(C)CC(C)C + [H],398.6
hydroxy,CC(C)CC(C)CO,CC(C)CC(C)[CH]O + [H],398.8
cyclopropyl,CC(C)CC(C)CC1CC1,CC(C)CC(C)[CH]C1CC1 + [H],403.6
nitro,CC(C)CC(C)C[N+](=O)[O-],CC(C)CC(C)[CH][N+](=O)[O-] + [H],404.3
tert-butyl,CC(C)CC(C)CC(C)(C)C,CC(C)CC(C)[CH]C(C)(C)C + [H],406.5
chloro,CC(C)CC(C)CCl,CC(C)CC(C)[CH]Cl + [H],408.6
benzyl,CC(C)CC(C)CCc1ccccc1,CC(C)CC(C)[CH]Cc1ccccc1 + [H],409.1
acetoxy,CC(=O)OCC(C)CC(C)C,CC(=O)O[CH]C(C)CC(C)C + [H],411.6
methyl,CCC(C)CC(C)C,C[CH]C(C)CC(C)C + [H],412.6
ethyl,CCCC(C)CC(C)C,CC[CH]C(C)CC(C)C + [H],413.5
hydroxymethyl,CC(C)CC(C)CCO,CC(C)CC(C)[CH]CO + [H],413.8
bromo,CC(C)CC(C)CBr,CC(C)CC(C)[CH]Br + [H],414.0
methylsulfonyl,CC(C)CC(C)CS(C)(=O)=O,CC(C)CC(C)[CH]S(C)(=O)=O + [H],414.2
aminomethyl,CC(C)CC(C)CCN,CC(C)CC(C)[CH]CN + [H],415.8
isopropyl,CC(C)CC(C)CC(C)C,CC(C)[CH]C(C)CC(C)C + [H],415.9
fluoro,CC(C)CC(C)CF,CC(C)CC(C)[CH]F + [H],418.0
trifluoromethyl,CC(C)CC(C)CC(F)(F)F,CC(C)CC(C)[CH]C(F)(F)F + [H],422.0
H,CC(C)CC(C)C,[CH2]C(C)CC(C)C + [H],425.8

Deprotonation enthalpy

substituent,molecule,product,deprotonation enthalpy (kJ/mol)
carboxy,O=C(O)CCSC(=O)CC(=O)O,O=C(O)[CH-]C(=O)SCCC(=O)O,1363.6
methoxycarbonyl,COC(=O)CC(=O)SCCC(=O)O,COC(=O)[CH-]C(=O)SCCC(=O)O,1372.9
4-cyanophenyl,N#Cc1ccc(CC(=O)SCCC(=O)O)cc1,N#Cc1ccc([CH-]C(=O)SCCC(=O)O)cc1,1379.3
ethynyl,C#CCC(=O)SCCC(=O)O,C#C[CH-]C(=O)SCCC(=O)O,1382.1
mercapto,O=C(O)CCSC(=O)CS,O=C(O)CCSC(=O)[CH-]S,1405.8
dimethylphosphino,CP(C)CC(=O)SCCC(=O)O,CP(C)[CH-]C(=O)SCCC(=O)O,1451.6
methylthio,CSCC(=O)SCCC(=O)O,CS[CH-]C(=O)SCCC(=O)O,1452.8

Proton affinity

substituent,molecule,product,proton affinity (kJ/mol)
nitro,CC(C)c1nccc([N+](=O)[O-])n1,CC(C)c1nc([N+](=O)[O-])cc[nH+]1,868.7
cyano,CC(C)c1nccc(C#N)n1,CC(C)c1nc(C#N)cc[nH+]1,876.1
carboxy,CC(C)c1nccc(C(=O)O)n1,CC(C)c1nc(C(=O)O)cc[nH+]1,892.1
cyanomethyl,CC(C)c1nccc(CC#N)n1,CC(C)c1nc(CC#N)cc[nH+]1,905.9
bromo,CC(C)c1nccc(Br)n1,CC(C)c1nc(Br)cc[nH+]1,909.9
acetyl,CC(=O)c1ccnc(C(C)C)n1,CC(=O)c1cc[nH+]c(C(C)C)n1,910.5
H,CC(C)c1ncccn1,CC(C)c1nccc[nH+]1,918.3
mercapto,CC(C)c1nccc(S)n1,CC(C)c1nc(S)cc[nH+]1,935.7
acetoxy,CC(=O)Oc1ccnc(C(C)C)n1,CC(=O)Oc1cc[nH+]c(C(C)C)n1,936.4
vinyl,C=Cc1ccnc(C(C)C)n1,C=Cc1cc[nH+]c(C(C)C)n1,942.8
cyclobutyl,CC(C)c1nccc(C2CCC2)n1,CC(C)c1nc(C2CCC2)cc[nH+]1,946.7
phenyl,CC(C)c1nccc(-c2ccccc2)n1,CC(C)c1nc(-c2ccccc2)cc[nH+]1,952.9
methoxy,COc1ccnc(C(C)C)n1,COc1cc[nH+]c(C(C)C)n1,954.6
acetamido,CC(=O)Nc1ccnc(C(C)C)n1,CC(=O)Nc1cc[nH+]c(C(C)C)n1,956.6